## Calculated effects of one substituent (isolated molecules, 298.15 K, from a machine-learned potential, ±2 kJ/mol)

### Bond dissociation enthalpy

substituent,molecule,product,bond dissociation enthalpy (kJ/mol)
fluoro,NC1CC(=O)N(F)C1,N[C]1CC(=O)N(F)C1 + [H],383
bromo,NC1CC(=O)N(Br)C1,N[C]1CC(=O)N(Br)C1 + [H],384
methylthio,CSN1CC(N)CC1=O,CSN1C[C](N)CC1=O + [H],383
dimethylamino,CN(C)N1CC(N)CC1=O,CN(C)N1C[C](N)CC1=O + [H],382
trifluoromethyl,NC1CC(=O)N(C(F)(F)F)C1,N[C]1CC(=O)N(C(F)(F)F)C1 + [H],383
hydroxymethyl,NC1CC(=O)N(CO)C1,N[C]1CC(=O)N(CO)C1 + [H],383
methoxycarbonyl,COC(=O)N1CC(N)CC1=O,COC(=O)N1C[C](N)CC1=O + [H],383
acetoxy,CC(=O)ON1CC(N)CC1=O,CC(=O)ON1C[C](N)CC1=O + [H],385
amino,NC1CC(=O)N(N)C1,N[C]1CC(=O)N(N)C1 + [H],382
methoxy,CON1CC(N)CC1=O,CON1C[C](N)CC1=O + [H],384
ethyl,CCN1CC(N)CC1=O,CCN1C[C](N)CC1=O + [H],382
acetamido,CC(=O)NN1CC(N)CC1=O,CC(=O)NN1C[C](N)CC1=O + [H],390
phenyl,NC1CC(=O)N(c2ccccc2)C1,N[C]1CC(=O)N(c2ccccc2)C1 + [H],382
cyano,N#CN1CC(N)CC1=O,N#CN1C[C](N)CC1=O + [H],382
chloro,NC1CC(=O)N(Cl)C1,N[C]1CC(=O)N(Cl)C1 + [H],384
carbamoyl,NC(=O)N1CC(N)CC1=O,N[C]1CC(=O)N(C(N)=O)C1 + [H],383
mercapto,NC1CC(=O)N(S)C1,N[C]1CC(=O)N(S)C1 + [H],388
carboxy,NC1CC(=O)N(C(=O)O)C1,N[C]1CC(=O)N(C(=O)O)C1 + [H],383
methylsulfonyl,CS(=O)(=O)N1CC(N)CC1=O,CS(=O)(=O)N1C[C](N)CC1=O + [H],385
aminomethyl,NCN1CC(N)CC1=O,NCN1C[C](N)CC1=O + [H],382

substituent,molecule,product,bond dissociation enthalpy (kJ/mol)
cyano,N#Cc1ccc2ccc(C(=O)O)nc2c1,N#Cc1c[c]c2ccc(C(=O)O)nc2c1 + [H],477
acetamido,CC(=O)Nc1ccc2ccc(C(=O)O)nc2c1,CC(=O)Nc1c[c]c2ccc(C(=O)O)nc2c1 + [H],474
aminomethyl,NCc1ccc2ccc(C(=O)O)nc2c1,NCc1c[c]c2ccc(C(=O)O)nc2c1 + [H],473
formyl,O=Cc1ccc2ccc(C(=O)O)nc2c1,O=Cc1c[c]c2ccc(C(=O)O)nc2c1 + [H],475
bromo,O=C(O)c1ccc2ccc(Br)cc2n1,O=C(O)c1ccc2[c]cc(Br)cc2n1 + [H],475
amino,Nc1ccc2ccc(C(=O)O)nc2c1,Nc1c[c]c2ccc(C(=O)O)nc2c1 + [H],474
carboxy,O=C(O)c1ccc2ccc(C(=O)O)nc2c1,O=C(O)c1c[c]c2ccc(C(=O)O)nc2c1 + [H],476
mercapto,O=C(O)c1ccc2ccc(S)cc2n1,O=C(O)c1ccc2[c]cc(S)cc2n1 + [H],475
cyclopropyl,O=C(O)c1ccc2ccc(C3CC3)cc2n1,O=C(O)c1ccc2[c]cc(C3CC3)cc2n1 + [H],474
carbamoyl,NC(=O)c1ccc2ccc(C(=O)O)nc2c1,NC(=O)c1c[c]c2ccc(C(=O)O)nc2c1 + [H],475
ethynyl,C#Cc1ccc2ccc(C(=O)O)nc2c1,C#Cc1c[c]c2ccc(C(=O)O)nc2c1 + [H],475
acetyl,CC(=O)c1ccc2ccc(C(=O)O)nc2c1,CC(=O)c1c[c]c2ccc(C(=O)O)nc2c1 + [H],474
methyl,Cc1ccc2ccc(C(=O)O)nc2c1,Cc1c[c]c2ccc(C(=O)O)nc2c1 + [H],474
acetoxy,CC(=O)Oc1ccc2ccc(C(=O)O)nc2c1,CC(=O)Oc1c[c]c2ccc(C(=O)O)nc2c1 + [H],476
dimethylamino,CN(C)c1ccc2ccc(C(=O)O)nc2c1,CN(C)c1c[c]c2ccc(C(=O)O)nc2c1 + [H],473
fluoro,O=C(O)c1ccc2ccc(F)cc2n1,O=C(O)c1ccc2[c]cc(F)cc2n1 + [H],476
isopropyl,CC(C)c1ccc2ccc(C(=O)O)nc2c1,CC(C)c1c[c]c2ccc(C(=O)O)nc2c1 + [H],473
chloro,O=C(O)c1ccc2ccc(Cl)cc2n1,O=C(O)c1ccc2[c]cc(Cl)cc2n1 + [H],476
hydroxy,O=C(O)c1ccc2ccc(O)cc2n1,O=C(O)c1ccc2[c]cc(O)cc2n1 + [H],475
hydroxymethyl,O=C(O)c1ccc2ccc(CO)cc2n1,O=C(O)c1ccc2[c]cc(CO)cc2n1 + [H],474

### Hydration of the carbonyl group with O

substituent,molecule,product,reaction enthalpy (kJ/mol)
carbamoyl,CCC(=O)CC(N)=O,CCC(O)(O)CC(N)=O,-30
acetoxy,CCC(=O)COC(C)=O,CCC(O)(O)COC(C)=O,-29
methoxycarbonyl,CCC(=O)CC(=O)OC,CCC(O)(O)CC(=O)OC,-38
benzyl,CCC(=O)CCc1ccccc1,CCC(O)(O)CCc1ccccc1,-20
ethynyl,C#CCC(=O)CC,C#CCC(O)(O)CC,-28
nitro,CCC(=O)C[N+](=O)[O-],CCC(O)(O)C[N+](=O)[O-],-37
aminomethyl,CCC(=O)CCN,CCC(O)(O)CCN,-30
methyl,CCC(=O)CC,CCC(O)(O)CC,-19
methoxy,CCC(=O)COC,CCC(O)(O)COC,-28
vinyl,C=CCC(=O)CC,C=CCC(O)(O)CC,-28
diazomethyl,CCC(=O)CC=[N+]=[N-],CCC(O)(O)CC=[N+]=[N-],-31
methylsulfonyl,CCC(=O)CS(C)(=O)=O,CCC(O)(O)CS(C)(=O)=O,-34
tert-butyl,CCC(=O)CC(C)(C)C,CCC(O)(O)CC(C)(C)C,-8
methylsulfonyloxy,CCC(=O)COS(C)(=O)=O,CCC(O)(O)COS(C)(=O)=O,-27
cyano,CCC(=O)CC#N,CCC(O)(O)CC#N,-29
cyclopropyl,CCC(=O)CC1CC1,CCC(O)(O)CC1CC1,-26
amino,CCC(=O)CN,CCC(O)(O)CN,-34
hydroxy,CCC(=O)CO,CCC(O)(O)CO,-25
dimethylamino,CCC(=O)CN(C)C,CCC(O)(O)CN(C)C,-32
mercapto,CCC(=O)CS,CCC(O)(O)CS,-34